**Acidities of NC(=O)c1nc(F)c(CCO)c(C=O)n1, computed (isolated molecules, 298.15 K, ±3 kJ/mol)**

ion formed                       atom  deprotonation enthalpy (kJ/mol)
[NH-]C(=O)c1nc(F)c(CCO)c(C=O)n1  N     1474